Computed positions (Å), a relaxed molecule. Atoms in no particular order

atom x y z
C1 -4.326 1.061 0.243
N2 -1.113 0.594 -1.273
H3 0.092 0.439 0.406
H4 -3.849 0.996 -1.965
H5 3.125 -3.084 1.194
C6 2.458 0.090 -0.989
C7 -2.248 0.758 -0.524
C8 2.874 0.082 0.451
C9 -3.532 0.947 -0.939
C10 1.215 0.251 -1.474
H11 1.053 0.239 -2.544
H12 2.034 0.283 1.121
H13 3.628 0.852 0.616
H14 -5.387 1.217 0.309
H15 -3.599 0.948 2.352
C16 -3.468 0.933 1.285
H17 3.267 -0.068 -1.693
O18 -2.195 0.748 0.846
H19 2.085 -2.393 -0.071
C20 2.570 -2.202 0.890
H21 1.798 -1.987 1.635
C22 0.018 0.440 -0.679
O23 3.496 -1.140 0.807

Bonds of each atom but hydrogen, with their lengths:
C1: C9 1.428, H14 1.074, C16 1.356
N2: C7 1.370, C22 1.287
C6: C8 1.499, C10 1.344, H17 1.084
C7: N2 1.370, C9 1.363, O18 1.371
C8: C6 1.499, H12 1.093, H13 1.090, O23 1.417
C9: C1 1.428, H4 1.075, C7 1.363
C10: C6 1.344, H11 1.082, C22 1.449
C16: C1 1.356, H15 1.075, O18 1.359
O18: C7 1.371, C16 1.359
C20: H5 1.086, H19 1.093, H21 1.094, O23 1.411
C22: N2 1.287, H3 1.088, C10 1.449
O23: C8 1.417, C20 1.411

Double bonds: N2=C22, C6=C10
Aromatic bonds: C1:C9, C1:C16, C7:C9, C7:O18, C16:O18

SMILES: COC/C=C\C=N\c1ccco1

Atoms in the order of the SMILES: C20, O23, C8, C6, C10, C22, N2, C7, C9, C1, C16, O18